Computed geometry (gas phase, Å, at the energy minimum):

8
C2H2ClN3
N 1.15 -1.91 -2.16
N 0.78 -1.01 -1.58
Cl -1.12 0.94 2.49
C -0.09 -0.07 0.25
H -0.48 2.01 0.45
H -0.13 -1.05 0.71
C -0.51 1.03 0.89
N 0.41 0.05 -1.06
SMILES: [N-]=[N+]=N/C=C/Cl

8
C2H2ClN3
H 1.25 -1.92 -0.62
H 0.77 -0.28 1.10
N -1.08 2.34 1.68
Cl -0.22 -1.14 -2.33
C 0.26 -0.23 0.15
C 0.53 -1.14 -0.79
N -0.84 1.57 0.89
N -0.67 0.80 -0.07
SMILES: [N-]=[N+]=N/C=C\Cl